**Computed bond strengths (isolated molecules, 298.15 K, from a machine-learned potential, ±0.5 kcal/mol)**

CC(C)(C)c1ccnc(S)n1:

bond	radicals formed	bond dissociation enthalpy (kcal/mol)
C-H	CC(C)(C)c1[c]cnc(S)n1 + [H]	114.0
C-H	CC(C)(C)c1c[c]nc(S)n1 + [H]	106.8
C-H	[CH2]C(C)(C)c1ccnc(S)n1 + [H]	102.6
C-C	C[C](C)C + Sc1n[c]ccn1	97.2
S-H	CC(C)(C)c1ccnc([S])n1 + [H]	89.5
C-S	CC(C)(C)c1ccn[c]n1 + [SH]	87.0
C-C	[CH3] + C[C](C)c1ccnc(S)n1	76.3

CC(C)(C)c1ccnc([N+](=O)[O-])n1:

bond	radicals formed	bond dissociation enthalpy (kcal/mol)
C-H	CC(C)(C)c1[c]cnc([N+](=O)[O-])n1 + [H]	114.5
C-H	CC(C)(C)c1c[c]nc([N+](=O)[O-])n1 + [H]	108.2
C-H	[CH2]C(C)(C)c1ccnc([N+](=O)[O-])n1 + [H]	102.1
C-C	C[C](C)C + O=[N+]([O-])c1n[c]ccn1	99.4
C-C	[CH3] + C[C](C)c1ccnc([N+](=O)[O-])n1	75.1
C-N	CC(C)(C)c1ccn[c]n1 + O=[N+][O-]	64.1